**Isomers, calculated (isolated molecules, 298.15 K)**

C6H11NO4 (±2 kJ/mol)

| isomer | relative enthalpy (kJ/mol) |
| --- | --- |
| COOCC(=O)CNC(C)=O | 303 |
| CCCC(=O)C[C@@H](O)[N+](=O)[O-] | 287 |
| COC(C=O)(CC(N)=O)OC | 100 |
| COC(=O)[C@@H](O)CC(=O)CN | 53 |
| COC(=O)CN(C)C(=O)CO | 28 |
| COCN(C)C(=O)CC(=O)O | 18 |
| CC(=O)OCN(C)C(=O)CO | 8 |
| NCCC(=O)C[C@@H](O)C(=O)O | 0 |

C10H14N2O3 (±1 kJ/mol)

| isomer | relative enthalpy (kJ/mol) |
| --- | --- |
| CO[C@@H]1CC[C@@H]2N[C@@]2(C(=O)O)[C@H](C#N)C1 | 80 |
| CO[C@@H]1CC[C@H]2N[C@@]2(C(=O)O)[C@H](C#N)C1 | 5 |
| CO[C@@H]1CC[C@@H]2N[C@]2(C(=O)O)[C@@H](C#N)C1 | 0 |
| CO[C@@H]1CC[C@H]2N[C@@]2(C(=O)O)[C@@H](C#N)C1 | 0 |

C16H31N3O2S (±1.3 kJ/mol)

| isomer | relative enthalpy (kJ/mol) |
| --- | --- |
| CSCC[C@@]12NCCC[C@@]1(OCC1CCCC1)NCN2CO | 27 |
| CSCC[C@@]12NCCC[C@]1(OCC1CCCC1)NCN2CO | 0 |

C12H17F3O (±3 kJ/mol)

| isomer | relative enthalpy (kJ/mol) |
| --- | --- |
| C=C[C@H](C[C@H](C=C)C1CCC1)OC(F)(F)F | 135 |
| C[C@@H]1C[C@@H]2C[C@@H](C(F)(F)F)[C@@H]2[C@H]2OCC[C@H]21 | 0 |

C13H16N4O3 (±1.3 kJ/mol)

| isomer | relative enthalpy (kJ/mol) |
| --- | --- |
| COC(=O)c1cc(/C=N\O)nc(/N=N/C2CCCC2)c1 | 5 |
| COC(=O)c1cc(/C=N/O)nc(/N=N/C2CCCC2)c1 | 0 |

C5H9BO6 (±2 kJ/mol)

| isomer | relative enthalpy (kJ/mol) |
| --- | --- |
| COC(=O)[C@@H](O)C(=O)CB(O)O | 84 |
| CC(=O)OCC(=O)OCB(O)O | 55 |
| O=C(O)CCC(=O)[C@@H](O)B(O)O | 37 |
| O=C(O)C[C@@H](O)C(=O)CB(O)O | 32 |
| O=C(CB(O)O)C[C@@H](O)C(=O)O | 25 |
| CC(=O)O[C@@H](CC(=O)O)B(O)O | 0 |

C5H9FOS (±0.8 kJ/mol)

| isomer | relative enthalpy (kJ/mol) |
| --- | --- |
| C[C@@H](O)[C@]1(F)C[C@H]1S | 7 |
| C[C@@H](O)[C@@]1(F)C[C@@H]1S | 7 |
| C[C@@H](O)[C@]1(F)C[C@@H]1S | 3 |
| C[C@@H](O)[C@@]1(F)C[C@H]1S | 0 |

C3H7F2NOSi (±1.5 kJ/mol)

| isomer | relative enthalpy (kJ/mol) |
| --- | --- |
| O=N[C@@H](C[SiH3])C(F)F | 7 |
| O=N[C@@H]([SiH3])CC(F)F | 0 |